Geometry (computed, gas phase, Å, at the energy minimum)

15
C5H7NO2
C -0.56 2.17 1.46
C -0.29 1.52 0.33
H -1.35 0.53 -1.23
H 0.57 1.80 -0.27
C -0.34 -0.92 -0.06
O -0.61 -1.80 0.72
N 1.54 -2.22 -0.79
C -1.11 0.37 -0.17
C 0.86 -1.08 -1.00
H -2.02 0.26 0.41
H 1.23 -2.85 -0.07
H 0.05 2.99 1.80
O 1.11 -0.24 -1.85
H 2.34 -2.43 -1.36
H -1.41 1.90 2.07
SMILES: C=CCC(=O)C(N)=O

19
C5H10FNO2
H -1.59 2.43 1.18
C -0.26 -2.48 0.15
H 0.05 1.89 -0.46
H 0.79 -2.75 0.22
C -0.05 1.20 0.37
H 0.74 1.46 1.09
H -0.59 -2.61 -0.88
H -0.87 -3.07 0.82
H -2.19 0.98 0.38
H 0.97 1.13 -2.35
H -1.31 -0.15 2.20
O -1.48 0.78 2.32
H 2.33 -0.02 -2.55
C 1.66 0.46 -1.83
C 0.22 -0.19 -0.14
C -1.41 1.37 1.04
F 2.46 1.25 -1.01
O -0.45 -1.12 0.56
N 0.97 -0.55 -1.10
SMILES: CO/C(CCO)=N/CF

30
C9H16N2O3
C 0.92 0.40 0.13
H 1.81 2.39 -0.20
H -1.55 0.73 -0.62
H -2.33 -0.34 1.64
H -0.42 -1.23 2.91
N 0.23 -0.34 -0.92
H -2.25 -2.09 1.77
C -1.79 -1.22 1.30
C 0.83 1.94 -0.04
H 0.36 -0.90 -2.94
H -0.53 3.22 1.14
H 0.57 -2.11 0.45
C -0.36 -1.13 1.83
O -0.52 1.29 1.77
H 0.94 2.72 1.99
C -1.23 -0.25 -0.99
H -2.98 -1.34 -0.47
C -1.92 -1.35 -0.21
O 2.53 -0.32 -3.59
H -1.51 -0.31 -2.04
H 1.20 0.26 2.23
C 0.35 0.19 1.54
C 0.90 -0.42 -2.12
N 2.09 0.01 -2.28
C 0.18 2.41 1.27
O 0.46 -2.21 1.40
H 0.21 2.18 -0.90
H 3.40 0.07 -3.61
H 1.96 0.07 0.10
H -1.53 -2.31 -0.54
SMILES: O/N=C/N1CCC[C@@H](O)[C@@H]2OCC[C@@H]21

30
C9H16N2O3
H -2.31 -2.44 1.83
C -0.54 -0.45 -0.08
H 1.02 1.99 -0.68
H 0.68 -1.06 1.61
H 1.01 -0.40 -3.07
C -0.11 -0.33 1.38
N -1.02 -0.37 -2.74
N 0.55 -0.56 -1.04
H -2.10 -1.76 -0.87
C 1.82 1.44 -0.17
C 1.85 -0.00 -0.68
H -1.16 0.42 -0.33
C 0.30 1.05 1.87
H 2.47 -0.07 -1.58
H 2.32 -0.64 0.07
H 2.43 0.93 1.82
C -1.43 -1.69 -0.02
H 1.77 2.55 1.68
C -2.14 -1.50 1.30
H -3.10 -1.00 1.18
C 1.64 1.52 1.34
H -1.98 -0.25 -4.34
H 2.76 1.93 -0.43
O -1.04 -0.32 -4.16
H -1.51 1.67 1.86
H 0.38 0.97 2.97
O -0.67 2.01 1.54
H -0.79 -2.57 -0.01
C 0.20 -0.43 -2.36
O -1.30 -0.66 2.10
SMILES: O/N=C/N1CCC[C@@H](O)[C@H]2OCC[C@@H]21